Heats of reaction, computed (isolated molecules, 298.15 K, machine-learned potential, ±0.6 kcal/mol):

reaction: type, ΔH (kcal/mol), ΔG (kcal/mol)
OB(O)C1CCOCN1 + ClCl -> OB(O)C1CCOC(Cl)N1 + Cl: chlorination of a saturated carbon, -31.0, -30.8
OB(O)C1CCOCN1 + ClCl -> OB(O)C1NCOCC1Cl + Cl: chlorination of a saturated carbon, -30.2, -29.3
COC=CCCCO + Cl -> COCC(Cl)CCCO: addition of hydrogen chloride to the C=C bond, -11.0, -1.0
COC=CCCCO + ClCl -> COC=CCCC(O)Cl + Cl: chlorination of a saturated carbon, -33.7, -32.8
COC=CCCCO + C=CC=C -> COC1CC=CCC1CCCO: Diels-Alder reaction with 1,3-butadiene, -36.3, -20.5
COC=CCCCO + [H][H] -> COCCCCCO: hydrogenation of the C=C bond, -24.0, -14.6
Sc1cocc1C1CC1 + O[N+](=O)[O-] -> O=[N+]([O-])c1occ(S)c1C1CC1 + O: nitration of the aromatic ring with nitric acid, -23.9, -22.6
Sc1cocc1C1CC1 + ClCl -> Sc1coc(Cl)c1C1CC1 + Cl: chlorination of the aromatic ring, -26.4, -26.0
Sc1cocc1C1CC1 + [H][H] -> CC(C)c1cocc1S: opening of the three-membered ring with hydrogen, -36.5, -28.2
Sc1cocc1C1CC1 + O[N+](=O)[O-] -> O=[N+]([O-])c1occ(C2CC2)c1S + O: nitration of the aromatic ring with nitric acid, -27.5, -25.5
CSCC(=O)OCO + C -> CCSC + O=COCO: exchange of groups with methane, 8.9, 6.7
CSCC(=O)OCO + O -> CSCC(=O)O + OCO: hydrolysis of the C(=O)-O bond, 3.7, 2.3
CSCC(=O)OCO + OO -> CS(=O)CC(=O)OCO + O: oxidation of the sulfur atom with hydrogen peroxide, -50.5, -48.9
CSCC(=O)OCO + ClCl -> O=C(CSCCl)OCO + Cl: chlorination of a saturated carbon, -26.9, -25.8
C=CN1CCCC1=O + ClCl -> C=CN1CC(Cl)CC1=O + Cl: chlorination of a saturated carbon, -28.9, -28.4
C=CN1CCCC1=O + [H][H] -> CCN1CCCC1=O: hydrogenation of the C=C bond, -25.8, -17.7
C=CN1CCCC1=O + ClCl -> C=CN1CCC(Cl)C1=O + Cl: chlorination of a saturated carbon, -27.1, -26.5
C=CN1CCCC1=O + C=CC=C -> O=C1CCCN1C1CC=CCC1: Diels-Alder reaction with 1,3-butadiene, -35.7, -21.2
C#CC(C)CC(C)C + ClCl -> C#CC(C)(Cl)CC(C)C + Cl: chlorination of a saturated carbon, -27.4, -26.3
C#CC(C)CC(C)C + [H][H] -> C=CC(C)CC(C)C: hydrogenation of the C#C bond to C=C, -39.9, -31.1
C#CC(C)CC(C)C + C -> C#CC(C)CC + CCC: exchange of groups with methane, 4.2, 2.3
C#CC(C)CC(C)C + ClCl -> C#CC(CCl)CC(C)C + Cl: chlorination of a saturated carbon, -28.1, -27.6
OCN1CCC(S)CC1 + ClCl -> OCN1CCC(S)CC1Cl + Cl: chlorination of a saturated carbon, -36.9, -36.1
OCN1CCC(S)CC1 + ClCl -> OCN1CCC(S)C(Cl)C1 + Cl: chlorination of a saturated carbon, -29.7, -28.9
OCN1CCC(S)CC1 -> O=CN1CCC(S)CC1 + [H][H]: loss of hydrogen from the alcohol, 1.6, -7.1
C=C=CC1CO1 + O -> C=C=CC(O)CO: opening of the epoxide with water, -22.2, -11.8
C=C=CC1CO1 + C=CC=C -> C1=CCC(=CC2CO2)CC1: Diels-Alder reaction with 1,3-butadiene, -49.4, -35.0
C=C=CC1CO1 + [H][H] -> CC=CC1CO1: hydrogenation of the C=C bond, -41.1, -32.4
C=C=CC1CO1 + O -> OCC=CC1CO1: addition of water to the C=C bond, -19.2, -8.2
OB(O)CCl + ClCl -> OB(O)C(Cl)Cl + Cl: chlorination of a saturated carbon, -24.1, -23.6
OB(O)CCl + O -> OCB(O)O + Cl: exchange of chlorine for hydroxyl, 7.4, 7.9
C#CCC(=O)CC#C + NO -> C#CCC(CC#C)=NO + O: oxime formation, -10.9, -9.7
C#CCC(=O)CC#C + CN -> C#CCC(CC#C)=NC + O: imine formation with methylamine, -1.0, -0.5
C#CCC(=O)CC#C + [H][H] -> C#CCC(=O)CC=C: hydrogenation of the C#C bond to C=C, -41.1, -32.8
C#CCC(=O)CC#C + ClCl -> C#CCC(=O)C(Cl)C#C + Cl: chlorination of a saturated carbon, -22.9, -22.9
CCCC(=O)NCF + C -> CCCC + O=CNCF: exchange of groups with methane, 9.6, 7.9
CCCC(=O)NCF + ClCl -> CCC(Cl)C(=O)NCF + Cl: chlorination of a saturated carbon, -29.4, -28.6
CCCC(=O)NCF + O -> CCCC(=O)O + NCF: hydrolysis of the C(=O)-N bond, 0.8, -0.3
CCCC(=O)NCF + ClCl -> CCCC(=O)NC(F)Cl + Cl: chlorination of a saturated carbon, -29.3, -28.8